## Reaction energies, computed (gas phase, 298.15 K, ±0.03 eV)

reaction: type | reaction enthalpy (eV)
COC(O)(C=CCO)CN -> NCC(=O)C=CCO + CO: reverse of the addition of methanol to the carbonyl group | 0.425
NCC(=O)CC(Cl)CO -> NCC(=O)C=CCO + Cl: reverse of the addition of hydrogen chloride to the C=C bond | 0.662
NCC(=O)C(Br)CCO -> NCC(=O)C=CCO + Br: reverse of the addition of hydrogen bromide to the C=C bond | 0.661
NCC(O)(O)C=CCO -> NCC(=O)C=CCO + O: reverse of the hydration of the carbonyl group | 0.272
COc1cccc(CC(Br)Cc2ccccc2)c1 -> COc1cccc(C=CCc2ccccc2)c1 + Br: reverse of the addition of hydrogen bromide to the C=C bond | 0.689
ClCOc1cccc(C=CCc2ccccc2)c1 + Cl -> COc1cccc(C=CCc2ccccc2)c1 + ClCl: reverse of the chlorination of a saturated carbon | 1.300
COc1cccc(C=CCc2ccccc2[N+](=O)[O-])c1 + O -> COc1cccc(C=CCc2ccccc2)c1 + O[N+](=O)[O-]: reverse of the nitration of the aromatic ring with nitric acid | 1.226
COc1cccc(CC(Cl)Cc2ccccc2)c1 -> COc1cccc(C=CCc2ccccc2)c1 + Cl: reverse of the addition of hydrogen chloride to the C=C bond | 0.600
CC1=CC(=O)OC1=O + FCF -> O=C1C=C(C(F)F)C(=O)O1 + C: reverse of the exchange of groups with methane | 0.058
O=C1OC(=O)C(C(F)F)C1Cl -> O=C1C=C(C(F)F)C(=O)O1 + Cl: reverse of the addition of hydrogen chloride to the C=C bond | 0.422
O=C1OC(=O)C(C(F)F)C1Br -> O=C1C=C(C(F)F)C(=O)O1 + Br: reverse of the addition of hydrogen bromide to the C=C bond | 0.535
O=C1OC(=O)C(Br)(C(F)F)C1Br -> O=C1C=C(C(F)F)C(=O)O1 + BrBr: reverse of the addition of bromine to the C=C bond | 0.707
C#Cc1cccc(C(=O)OCC(C)(C)C)c1Cl + Cl -> C#Cc1cccc(C(=O)OCC(C)(C)C)c1 + ClCl: reverse of the chlorination of the aromatic ring | 1.002
C#Cc1cccc(C(=O)OCC(C)C)c1 + CC -> C#Cc1cccc(C(=O)OCC(C)(C)C)c1 + C: reverse of the exchange of groups with methane | -0.240
C=Cc1cccc(C(=O)OCC(C)(C)C)c1 -> C#Cc1cccc(C(=O)OCC(C)(C)C)c1 + [H][H]: reverse of the hydrogenation of the C#C bond to C=C | 1.782
C#Cc1cc(C(=O)OCC(C)(C)C)ccc1Cl + Cl -> C#Cc1cccc(C(=O)OCC(C)(C)C)c1 + ClCl: reverse of the chlorination of the aromatic ring | 1.224